Calculated conformers of CP(C)C1(C(=O)O[C@H]2CC[C@@H]2Br)CCCC1 (isolated molecules, atoms numbered as in the SMILES, hydrogens last, from a machine-learned potential, ±0.004 eV)

conformer: shape | ΔE (eV)
1: C1-P2-C4-C5 -40°; P2-C4-C5-O6 95°; C4-C5-O7-C8 174°; C5-O7-C8-C9 87° | 0.000
2: C1-P2-C4-C5 -43°; P2-C4-C5-O6 -84°; C4-C5-O7-C8 179°; C5-O7-C8-C9 87° | 0.000
3: C1-P2-C4-C5 46°; P2-C4-C5-O6 -90°; C4-C5-O7-C8 -178°; C5-O7-C8-C9 76° | 0.004
4: C1-P2-C4-C5 -43°; P2-C4-C5-O6 -85°; C4-C5-O7-C8 -174°; C5-O7-C8-C9 155° | 0.042
5: C1-P2-C4-C5 61°; P2-C4-C5-O6 -108°; C4-C5-O7-C8 -177°; C5-O7-C8-C9 77° | 0.092